Bonds broken and formed, computed (gas phase, 298.15 K, bond dissociation enthalpies in kJ/mol, ±2 kJ/mol)

NC(=O)c1nccc(F)n1 + chlorine (ClCl) → NC(=O)Cl + Fc1ccnc(Cl)n1; broken C-C in NC(=O)c1nccc(F)n1 404, Cl-Cl in chlorine (ClCl) 242; formed C-Cl in NC(=O)Cl 353, C-Cl in Fc1ccnc(Cl)n1 391; ΔH 646 - 744 = -98 kJ/mol